**Calculated conformers (gas phase, atoms numbered as in the SMILES, hydrogens last, ±0.4 kJ/mol)**

COC(=O)c1ccc(N)c(OC)c1:

conformer	shape	relative energy (kJ/mol)
1	C1-O2-C3-O4 0°; O2-C3-C5-C6 -1°; C7-C8-N9-H19 -27°; C8-C10-O11-C12 -180°	0.0
2	C1-O2-C3-O4 0°; O2-C3-C5-C6 -179°; C7-C8-N9-H19 162°; C8-C10-O11-C12 -179°	1.6

C#C[C@H]1CCC[C@H](F)[C@H]1/C=C/C=N/O:

conformer	shape	relative energy (kJ/mol)
1	C7-C9-C10-C11 -114°; C10-C11-C12-N13 180°; C12-N13-O14-H28 180°; C2 on C3 equatorial; F8 on C7 axial; C10 on C9 axial	0.0
2	C7-C9-C10-C11 -11°; C10-C11-C12-N13 -179°; C12-N13-O14-H28 180°; C2 on C3 equatorial; F8 on C7 axial; C10 on C9 axial	0.7
3	C7-C9-C10-C11 130°; C10-C11-C12-N13 179°; C12-N13-O14-H28 -180°; C2 on C3 equatorial; F8 on C7 axial; C10 on C9 axial	5.4
4	C7-C9-C10-C11 -112°; C10-C11-C12-N13 -22°; C12-N13-O14-H28 178°; C2 on C3 equatorial; F8 on C7 axial; C10 on C9 axial	12.2
5	C7-C9-C10-C11 132°; C10-C11-C12-N13 25°; C12-N13-O14-H28 -178°; C2 on C3 equatorial; F8 on C7 axial; C10 on C9 axial	17.7

CO[C@H](N)Cc1nc2nc(NN)ncc2c(CN)c1F:

conformer	shape	relative energy (kJ/mol)
1	C1-O2-C3-N4 -158°; O2-C3-N4-H25 -76°; O2-C3-C5-C6 52°; C3-C5-C6-N7 72°; N9-C10-N11-N12 -13°; hydrogen bond N4-H···N7 2.22 Å	0.0
2	C1-O2-C3-N4 -68°; O2-C3-N4-H25 162°; O2-C3-C5-C6 -62°; C3-C5-C6-N7 -75°; N9-C10-N11-N12 -13°	2.8
3	C1-O2-C3-N4 -162°; O2-C3-N4-H25 -70°; O2-C3-C5-C6 174°; C3-C5-C6-N7 -106°; N9-C10-N11-N12 13°	3.3
4	C1-O2-C3-N4 -164°; O2-C3-N4-H25 50°; O2-C3-C5-C6 172°; C3-C5-C6-N7 -107°; N9-C10-N11-N12 -13°	3.6
5	C1-O2-C3-N4 61°; O2-C3-N4-H25 -159°; O2-C3-C5-C6 -163°; C3-C5-C6-N7 -77°; N9-C10-N11-N12 -13°; hydrogen bond N4-H···N7 2.25 Å	6.4